Calculated forces (eV/Å, ±0.009) and positions (Å), a distorted molecule. Atoms in the order of the SMILES, hydrogens last

C[S@@](=O)C1CCC1

Energy above the relaxed shape: 4.354 eV

atom	Fx (eV/Å)	Fy (eV/Å)	Fz (eV/Å)	x (Å)	y (Å)	z (Å)
C1	-1.068	-0.943	8.562	-0.031	-1.942	1.433
S2	0.551	-0.650	-7.013	-0.850	-1.583	0.099
O3	-1.740	1.355	1.215	-2.123	-0.941	0.295
C4	-4.362	0.706	3.198	0.339	-0.274	-0.548
C5	-1.966	-1.251	-0.457	0.331	0.984	0.411
C6	7.065	1.868	-3.894	0.217	1.772	-0.793
C7	6.890	0.817	7.950	-0.192	0.562	-1.699
H8	-0.470	-1.286	-0.736	0.094	-1.029	2.130
H9	1.540	-0.919	-0.837	0.939	-2.299	1.320
H10	1.993	2.709	-1.985	-0.702	-2.842	2.108
H11	2.934	-1.386	-0.578	1.270	-0.640	-0.673
H12	1.825	0.115	1.179	1.074	1.203	1.092
H13	-1.001	-1.042	0.953	-0.601	1.197	0.882
H14	-1.851	1.512	0.147	-0.215	2.707	-0.879
H15	-2.681	-1.256	0.263	1.397	2.172	-1.060
H16	3.493	-1.067	-7.312	0.280	0.373	-2.479
H17	-11.154	0.720	-0.654	-1.067	0.773	-1.676